Geometry (computed, isolated molecules, Å, at the energy minimum)

20
C8H9NO2
O -1.485 -0.682 -3.031
H 1.475 -2.908 -0.123
C 0.480 0.297 0.393
C 1.115 -0.796 -0.194
H 0.090 -3.257 1.899
C -0.571 1.967 -1.161
C -0.441 -1.184 2.072
O -0.537 1.089 -2.291
H -1.530 1.846 -0.657
H 1.521 1.764 -0.770
C -0.300 0.088 1.530
H -0.797 0.929 1.997
H 0.585 2.429 0.563
N -1.538 0.086 -2.150
H -1.044 -1.328 2.957
C 0.976 -2.071 0.344
H -0.498 2.978 -1.559
C 0.585 1.667 -0.218
C 0.198 -2.268 1.479
H 1.717 -0.646 -1.081
SMILES: O=NOCCc1ccccc1

27
C11H16
C -2.236 1.368 1.552
H -1.763 0.996 3.570
H 1.835 -4.031 -2.584
H 1.109 -1.763 -3.061
H 2.183 2.189 -0.861
C -0.156 -1.485 -1.278
C -2.300 1.612 2.860
C -0.370 0.818 -0.033
C 1.762 0.090 -0.718
H 0.783 1.362 1.694
C -1.431 0.274 0.926
H -0.942 -0.316 1.706
H 0.849 -4.032 -1.022
H 0.406 2.751 0.688
C 0.470 -0.252 -0.696
C 0.760 -2.267 -2.165
C 1.171 -3.508 -1.912
H -0.521 -2.129 -0.473
H -1.043 -1.182 -1.846
H -0.888 1.387 -0.817
H -2.098 -0.397 0.378
C 0.684 1.699 0.660
H -2.785 2.010 0.869
H 2.866 1.449 0.573
H 2.544 -0.503 -1.172
H -2.891 2.426 3.254
C 2.001 1.436 -0.089
SMILES: C=CCC1=CCC[C@@H]1CC=C

24
C8H14OS
H 2.385 2.881 -0.285
O -2.308 -2.898 1.099
H 2.763 -0.922 -1.075
C -1.420 -1.080 -0.208
C 1.540 3.280 0.276
S -1.505 0.639 -0.539
H -2.795 -0.968 1.396
C 2.051 -0.435 -0.425
C 0.226 2.691 -0.216
H -0.477 -3.599 0.431
H -1.822 -3.751 -0.724
H -0.792 -1.688 -0.843
H -1.764 -4.796 0.718
C 0.177 1.174 -0.053
C -2.178 -1.597 0.769
H 2.063 -0.705 0.623
H 1.543 4.364 0.169
C 1.194 0.474 -0.890
H 0.312 0.907 0.997
H 1.190 0.730 -1.945
H 1.699 3.045 1.328
H -0.609 3.128 0.335
C -1.543 -3.808 0.329
H 0.072 2.936 -1.269
SMILES: C=C[C@@H](CC)S/C=C/OC

24
C8H14OS
C 0.266 1.482 0.352
H 0.772 -1.128 -0.751
H -0.341 -1.600 2.078
C -0.351 -3.642 -0.697
S -0.993 0.369 -0.123
H 0.049 -3.990 0.254
H 2.024 -1.723 2.672
C 0.426 -1.471 1.320
C -0.071 -1.206 -0.061
H -1.865 -2.360 0.155
H -1.052 -4.389 -1.065
H 0.477 -3.581 -1.404
H -1.573 5.014 -1.412
H -1.453 -1.975 -1.505
C 1.714 -1.533 1.655
H 0.155 4.721 -1.700
H 0.972 3.473 0.445
H 1.096 1.091 0.922
C -1.033 -2.289 -0.549
O -0.864 3.345 -0.530
H 2.491 -1.399 0.912
C -0.646 4.677 -0.961
C 0.199 2.793 0.108
H -0.398 5.322 -0.116
SMILES: C=C[C@@H](CC)S/C=C\OC

47
C17H27NOS
H 0.683 0.887 -3.418
H -1.647 1.845 -2.687
H -2.588 -0.102 0.483
H 5.128 1.061 0.161
C -1.777 0.035 1.199
C -0.428 -0.401 0.599
C -1.295 -4.236 2.121
H -2.152 0.733 -1.446
H -1.239 3.492 -0.595
H 3.070 -0.169 2.026
C 0.591 0.408 -2.443
C -0.669 -1.647 -0.272
H 4.477 -0.567 -0.045
H -2.759 3.380 -1.456
C 0.415 0.694 -0.073
H 2.560 0.807 -2.217
C -2.451 -3.438 0.396
C -0.058 1.314 -1.399
C 2.927 0.867 1.712
H 0.468 2.274 -1.478
N 1.916 0.091 -1.906
H 0.270 -1.981 -0.718
H -3.688 1.868 0.242
H -3.209 3.428 0.887
C -2.825 2.502 0.458
H -0.854 -4.719 2.973
C 4.330 0.483 -0.306
C -1.534 1.616 -1.624
H 0.014 -0.507 -2.583
H -2.006 -0.615 2.043
C -1.276 -2.766 0.495
H 4.442 0.570 -1.386
C 2.967 0.959 0.189
H -3.213 -3.268 -0.344
S -1.915 1.731 1.816
H 3.727 1.461 2.153
H 1.929 -0.872 -0.039
H -1.349 -1.409 -1.091
C -2.463 -4.400 1.458
H 0.507 1.489 0.666
O -0.556 -3.244 1.551
C 1.829 0.147 -0.429
H 1.983 1.217 2.126
C -2.066 2.817 -0.825
H 2.827 2.007 -0.105
H -3.234 -5.112 1.693
H 0.191 -0.731 1.440
SMILES: CC(C)[C@@H]1NC[C@H]2CCCSC[C@@H](Cc3ccco3)[C@H]21

24
C10H11BO2
H -0.175 -1.362 0.813
C 1.510 -2.929 -1.678
H -1.993 3.225 1.922
C 1.558 0.722 0.542
C 2.515 -0.800 -1.164
H 3.262 -2.155 -2.647
H 2.476 1.298 0.503
O -3.988 2.228 0.470
C 0.559 -1.522 0.031
C 1.539 -0.551 -0.198
H 3.285 -0.060 -1.342
C 2.501 -1.980 -1.900
H -4.602 1.654 0.005
H -0.652 1.400 2.881
H 1.498 -3.846 -2.250
C -0.514 1.673 1.839
H -1.131 3.126 0.401
C 0.533 1.199 1.213
H -1.633 0.154 0.066
C -1.579 2.525 1.197
C 0.541 -2.697 -0.706
O -2.543 0.452 -0.016
B -2.743 1.684 0.532
H -0.223 -3.438 -0.516
SMILES: OB(O)CC=C=Cc1ccccc1